**Bond strengths (computed, gas phase, 298.15 K, ±0.5 kcal/mol)**

Nc1ccc2cccc(Br)c2c1

{"bond": "C-Br", "radicals_formed": "Nc1ccc2ccc[c]c2c1 + [Br]", "bond_dissociation_enthalpy_kcal_per_mol": 82.8}
{"bond": "N-H", "radicals_formed": "[NH]c1ccc2cccc(Br)c2c1 + [H]", "bond_dissociation_enthalpy_kcal_per_mol": 90.3}
{"bond": "C-N", "radicals_formed": "[NH2] + Brc1cccc2cc[c]cc12", "bond_dissociation_enthalpy_kcal_per_mol": 105.1}
{"bond": "C-H", "radicals_formed": "Nc1c[c]c2cccc(Br)c2c1 + [H]", "bond_dissociation_enthalpy_kcal_per_mol": 113.1}
{"bond": "C-H", "radicals_formed": "Nc1ccc2c[c]cc(Br)c2c1 + [H]", "bond_dissociation_enthalpy_kcal_per_mol": 113.2}
{"bond": "C-H", "radicals_formed": "Nc1[c]cc2cccc(Br)c2c1 + [H]", "bond_dissociation_enthalpy_kcal_per_mol": 113.3}
{"bond": "C-H", "radicals_formed": "Nc1ccc2[c]ccc(Br)c2c1 + [H]", "bond_dissociation_enthalpy_kcal_per_mol": 113.4}
{"bond": "C-H", "radicals_formed": "Nc1ccc2cc[c]c(Br)c2c1 + [H]", "bond_dissociation_enthalpy_kcal_per_mol": 113.6}
{"bond": "C-H", "radicals_formed": "Nc1[c]c2c(Br)cccc2cc1 + [H]", "bond_dissociation_enthalpy_kcal_per_mol": 114.1}

Nc1ccc2cccc(C3CC3)c2c1

{"bond": "N-H", "radicals_formed": "[NH]c1ccc2cccc(C3CC3)c2c1 + [H]", "bond_dissociation_enthalpy_kcal_per_mol": 89.3}
{"bond": "C-H", "radicals_formed": "Nc1ccc2cccc([C]3CC3)c2c1 + [H]", "bond_dissociation_enthalpy_kcal_per_mol": 95.2}
{"bond": "C-N", "radicals_formed": "[NH2] + [c]1ccc2cccc(C3CC3)c2c1", "bond_dissociation_enthalpy_kcal_per_mol": 104.3}
{"bond": "C-H", "radicals_formed": "Nc1ccc2cccc(C3[CH]C3)c2c1 + [H]", "bond_dissociation_enthalpy_kcal_per_mol": 108.7}
{"bond": "C-C", "radicals_formed": "Nc1ccc2ccc[c]c2c1 + [CH]1CC1", "bond_dissociation_enthalpy_kcal_per_mol": 112.4}
{"bond": "C-H", "radicals_formed": "Nc1ccc2cc[c]c(C3CC3)c2c1 + [H]", "bond_dissociation_enthalpy_kcal_per_mol": 112.4}
{"bond": "C-H", "radicals_formed": "Nc1ccc2c[c]cc(C3CC3)c2c1 + [H]", "bond_dissociation_enthalpy_kcal_per_mol": 112.8}
{"bond": "C-H", "radicals_formed": "Nc1c[c]c2cccc(C3CC3)c2c1 + [H]", "bond_dissociation_enthalpy_kcal_per_mol": 112.9}
{"bond": "C-H", "radicals_formed": "Nc1ccc2[c]ccc(C3CC3)c2c1 + [H]", "bond_dissociation_enthalpy_kcal_per_mol": 113.0}
{"bond": "C-H", "radicals_formed": "Nc1[c]cc2cccc(C3CC3)c2c1 + [H]", "bond_dissociation_enthalpy_kcal_per_mol": 113.1}
{"bond": "C-H", "radicals_formed": "Nc1[c]c2c(C3CC3)cccc2cc1 + [H]", "bond_dissociation_enthalpy_kcal_per_mol": 113.5}

Nc1ccc2cccc(CO)c2c1

{"bond": "C-O", "radicals_formed": "[CH2]c1cccc2ccc(N)cc12 + [OH]", "bond_dissociation_enthalpy_kcal_per_mol": 80.8}
{"bond": "C-H", "radicals_formed": "Nc1ccc2cccc([CH]O)c2c1 + [H]", "bond_dissociation_enthalpy_kcal_per_mol": 83.3}
{"bond": "N-H", "radicals_formed": "[NH]c1ccc2cccc(CO)c2c1 + [H]", "bond_dissociation_enthalpy_kcal_per_mol": 89.9}
{"bond": "C-C", "radicals_formed": "Nc1ccc2ccc[c]c2c1 + [CH2]O", "bond_dissociation_enthalpy_kcal_per_mol": 99.9}
{"bond": "C-N", "radicals_formed": "[NH2] + OCc1cccc2cc[c]cc12", "bond_dissociation_enthalpy_kcal_per_mol": 104.7}
{"bond": "O-H", "radicals_formed": "Nc1ccc2cccc(C[O])c2c1 + [H]", "bond_dissociation_enthalpy_kcal_per_mol": 105.8}
{"bond": "C-H", "radicals_formed": "Nc1ccc2cc[c]c(CO)c2c1 + [H]", "bond_dissociation_enthalpy_kcal_per_mol": 112.5}
{"bond": "C-H", "radicals_formed": "Nc1ccc2[c]ccc(CO)c2c1 + [H]", "bond_dissociation_enthalpy_kcal_per_mol": 112.9}
{"bond": "C-H", "radicals_formed": "Nc1c[c]c2cccc(CO)c2c1 + [H]", "bond_dissociation_enthalpy_kcal_per_mol": 113.0}
{"bond": "C-H", "radicals_formed": "Nc1ccc2c[c]cc(CO)c2c1 + [H]", "bond_dissociation_enthalpy_kcal_per_mol": 113.1}
{"bond": "C-H", "radicals_formed": "Nc1[c]cc2cccc(CO)c2c1 + [H]", "bond_dissociation_enthalpy_kcal_per_mol": 113.1}
{"bond": "C-H", "radicals_formed": "Nc1[c]c2c(CO)cccc2cc1 + [H]", "bond_dissociation_enthalpy_kcal_per_mol": 113.9}

Nc1ccc2cccc(Cl)c2c1

{"bond": "N-H", "radicals_formed": "[NH]c1ccc2cccc(Cl)c2c1 + [H]", "bond_dissociation_enthalpy_kcal_per_mol": 90.2}
{"bond": "C-Cl", "radicals_formed": "Nc1ccc2ccc[c]c2c1 + [Cl]", "bond_dissociation_enthalpy_kcal_per_mol": 97.6}
{"bond": "C-N", "radicals_formed": "[NH2] + Clc1cccc2cc[c]cc12", "bond_dissociation_enthalpy_kcal_per_mol": 105.0}
{"bond": "C-H", "radicals_formed": "Nc1c[c]c2cccc(Cl)c2c1 + [H]", "bond_dissociation_enthalpy_kcal_per_mol": 113.2}
{"bond": "C-H", "radicals_formed": "Nc1[c]cc2cccc(Cl)c2c1 + [H]", "bond_dissociation_enthalpy_kcal_per_mol": 113.3}
{"bond": "C-H", "radicals_formed": "Nc1ccc2c[c]cc(Cl)c2c1 + [H]", "bond_dissociation_enthalpy_kcal_per_mol": 113.3}
{"bond": "C-H", "radicals_formed": "Nc1ccc2[c]ccc(Cl)c2c1 + [H]", "bond_dissociation_enthalpy_kcal_per_mol": 113.4}
{"bond": "C-H", "radicals_formed": "Nc1ccc2cc[c]c(Cl)c2c1 + [H]", "bond_dissociation_enthalpy_kcal_per_mol": 114.2}
{"bond": "C-H", "radicals_formed": "Nc1[c]c2c(Cl)cccc2cc1 + [H]", "bond_dissociation_enthalpy_kcal_per_mol": 114.4}

Nc1ccc2cccc(F)c2c1

{"bond": "N-H", "radicals_formed": "[NH]c1ccc2cccc(F)c2c1 + [H]", "bond_dissociation_enthalpy_kcal_per_mol": 90.0}
{"bond": "C-N", "radicals_formed": "[NH2] + Fc1cccc2cc[c]cc12", "bond_dissociation_enthalpy_kcal_per_mol": 104.9}
{"bond": "C-H", "radicals_formed": "Nc1[c]cc2cccc(F)c2c1 + [H]", "bond_dissociation_enthalpy_kcal_per_mol": 113.2}
{"bond": "C-H", "radicals_formed": "Nc1c[c]c2cccc(F)c2c1 + [H]", "bond_dissociation_enthalpy_kcal_per_mol": 113.3}
{"bond": "C-H", "radicals_formed": "Nc1ccc2c[c]cc(F)c2c1 + [H]", "bond_dissociation_enthalpy_kcal_per_mol": 113.3}
{"bond": "C-H", "radicals_formed": "Nc1ccc2[c]ccc(F)c2c1 + [H]", "bond_dissociation_enthalpy_kcal_per_mol": 113.7}
{"bond": "C-H", "radicals_formed": "Nc1[c]c2c(F)cccc2cc1 + [H]", "bond_dissociation_enthalpy_kcal_per_mol": 115.0}
{"bond": "C-H", "radicals_formed": "Nc1ccc2cc[c]c(F)c2c1 + [H]", "bond_dissociation_enthalpy_kcal_per_mol": 115.2}
{"bond": "C-F", "radicals_formed": "Nc1ccc2ccc[c]c2c1 + [F]", "bond_dissociation_enthalpy_kcal_per_mol": 126.8}

Nc1ccc2cccc(N)c2c1

{"bond": "N-H", "radicals_formed": "[NH]c1cccc2ccc(N)cc12 + [H]", "bond_dissociation_enthalpy_kcal_per_mol": 85.4}
{"bond": "N-H", "radicals_formed": "[NH]c1ccc2cccc(N)c2c1 + [H]", "bond_dissociation_enthalpy_kcal_per_mol": 88.1}
{"bond": "C-N", "radicals_formed": "Nc1ccc2ccc[c]c2c1 + [NH2]", "bond_dissociation_enthalpy_kcal_per_mol": 103.6}
{"bond": "C-N", "radicals_formed": "[NH2] + Nc1cccc2cc[c]cc12", "bond_dissociation_enthalpy_kcal_per_mol": 104.2}
{"bond": "C-H", "radicals_formed": "Nc1[c]c2c(N)cccc2cc1 + [H]", "bond_dissociation_enthalpy_kcal_per_mol": 112.4}
{"bond": "C-H", "radicals_formed": "Nc1ccc2c[c]cc(N)c2c1 + [H]", "bond_dissociation_enthalpy_kcal_per_mol": 112.7}
{"bond": "C-H", "radicals_formed": "Nc1c[c]c2cccc(N)c2c1 + [H]", "bond_dissociation_enthalpy_kcal_per_mol": 112.9}
{"bond": "C-H", "radicals_formed": "Nc1[c]cc2cccc(N)c2c1 + [H]", "bond_dissociation_enthalpy_kcal_per_mol": 113.1}
{"bond": "C-H", "radicals_formed": "Nc1ccc2cc[c]c(N)c2c1 + [H]", "bond_dissociation_enthalpy_kcal_per_mol": 113.1}
{"bond": "C-H", "radicals_formed": "Nc1ccc2[c]ccc(N)c2c1 + [H]", "bond_dissociation_enthalpy_kcal_per_mol": 113.7}